**Cube of single atoms of S and Zn, Zn9S10, computed**

Start (Å):
S 0.00 0.04 -0.02
Zn 1.94 -0.02 0.01
S 3.88 0.06 -0.05
Zn 4.09 1.70 -0.09
S 4.15 3.74 -0.07
Zn 2.60 4.17 0.02
S 0.69 4.07 -0.02
Zn -0.11 2.91 0.16
S 0.09 0.01 3.10
Zn 2.81 -0.02 4.23
S 4.07 0.61 4.11
Zn 4.08 2.53 4.09
S 3.60 3.97 4.10
Zn 1.79 4.07 4.11
S 0.03 4.03 4.05
Zn 0.06 1.92 4.02
S 4.11 -0.15 2.00
Zn 4.14 4.16 2.00
S 0.04 4.11 2.07

Relaxed: Zn9S10
Energy released: 5970 kJ/mol, ±2%

* * *

**Ladder of single atoms of C and N, C9N8**

Start (Å):
C (-0.03, 0.02, 0.02); C (-0.03, 1.52, -0.02); C (0.01, 2.72, 0.03); C (-0.03, 4.09, -0.02); C (-0.12, 5.44, -0.03); C (-0.01, 6.86, -0.04); C (-0.17, 8.17, 0.02); N (3.01, -0.02, 0.04); N (2.89, 1.39, -0.07); N (2.86, 2.72, 0.02); N (2.82, 4.06, 0.02); N (2.80, 5.44, -0.01); N (2.86, 6.66, 0.06); N (2.87, 8.23, -0.01); C (1.43, 1.51, 0.02); N (1.33, 4.31, 0.06); C (1.47, 6.88, -0.06)

Relaxed: C9N8
Energy released: 857 kcal/mol, ±2%

Heated to 2200 K, 1.5 ps at each temperature: C9N4 and 2 N2 (nitrogen)

* * *

**Stick-man of single atoms of F and Li, Li9F9**

Start (Å):
Li 0.98 1.77 0.12
Li -0.98 1.87 -0.01
Li -2.06 0.01 -0.08
Li -1.14 -1.77 -0.06
Li 1.09 -1.95 -0.01
F -0.07 -4.25 0.05
F -0.06 -6.40 -0.00
F -0.13 -8.31 -0.04
Li -4.96 -2.28 -0.00
Li -3.06 -2.99 0.02
Li 2.91 -3.99 0.05
Li 5.04 -3.86 -0.10
F -3.51 -14.09 -0.03
F -2.49 -12.50 0.03
F -1.35 -10.84 0.02
F 1.62 -10.92 -0.08
F 2.51 -12.41 0.08
F 3.49 -14.09 -0.03

Relaxed: Li9F9
Energy released: 4670 kJ/mol, ±2%

* * *

**Tree of single atoms of C, C12**

Start (Å):
C (-0.05, 0.02, 0.03); C (0.12, 1.45, 0.08); C (-0.00, 3.13, -0.09); C (-0.13, 4.64, 0.05); C (0.07, 6.20, -0.01); C (-0.05, 7.81, -0.00); C (-3.35, 3.29, -0.07); C (-1.63, 2.76, 0.03); C (1.68, 2.72, -0.07); C (3.29, 3.36, 0.04); C (-2.20, 6.01, -0.06); C (2.24, 6.01, 0.04)

Relaxed: C12
Energy released: 2484 kJ/mol, ±2%

Relaxed positions (Å):
C (-0.22, 0.25, 0.04); C (-0.17, 1.57, 0.02); C (-0.07, 3.67, -0.00); C (-0.05, 5.00, -0.01); C (1.06, 5.99, -0.02); C (-0.21, 7.04, -0.04); C (-2.50, 2.74, -0.01); C (-1.18, 2.69, 0.00); C (0.94, 2.59, 0.02); C (2.26, 2.50, 0.04); C (-1.05, 6.07, -0.04); C (1.20, 7.29, -0.03)

* * *

**Tree of single atoms of F and Li, Li6F6**

Start (Å):
F 0.06 0.00 0.03
Li -0.01 1.88 0.04
F 0.04 3.84 -0.00
Li -0.01 5.83 -0.01
F -0.03 7.74 -0.00
Li 0.09 9.79 0.06
F -4.13 4.20 -0.03
Li -2.10 3.57 -0.03
F 2.11 3.53 0.03
Li 4.14 4.25 -0.06
F -2.73 7.63 0.00
Li 2.81 7.73 -0.12

Relaxed: Li6F6
Energy released: 390 kcal/mol, ±2%

Relaxed positions (Å):
F (1.00, 2.45, -0.08); Li (-0.69, 2.77, -0.06); F (-1.29, 4.67, -0.00); Li (-0.83, 6.34, 0.06); F (0.94, 7.17, 0.04); Li (-0.10, 8.57, 0.10); F (-2.38, 2.22, -0.08); Li (-2.81, 3.83, -0.03); F (3.21, 4.73, -0.07); Li (2.50, 3.18, -0.09); F (-1.63, 7.91, 0.12); Li (2.32, 6.14, -0.01)

* * *

**Tree of single atoms of H and O, H8O4**

Start (Å):
H (-0.04, 0.07, -0.09); H (-0.02, 0.85, -0.08); H (0.01, 1.53, -0.03); H (-0.06, 2.38, 0.07); H (-0.03, 3.18, -0.03); H (0.04, 4.24, 0.03); O (-1.75, 1.81, -0.06); O (-0.79, 1.49, -0.10); O (0.91, 1.54, -0.05); O (1.69, 1.76, 0.02); H (-1.24, 3.17, 0.02); H (1.21, 3.23, 0.04)

Relaxed: H2O2, 3 H2 and O2
Energy released: 53.8 eV, ±2%

Heated to 2200 K, 1.5 ps at each temperature: 3 H2 (hydrogen), 2 HO and O2 (oxygen)